# Calculated electron affinities of radicals (isolated molecules, 298.15 K, ±0.5 kcal/mol)

| radical | anion | electron affinity (kcal/mol) |
| --- | --- | --- |
| C=Cc1ccc(C[NH])o1 | C=Cc1ccc(C[NH-])o1 | 24.4 |
| CCC1=Nc2ccc(C(F)(F)F)cc2[N]1 | CCc1nc2ccc(C(F)(F)F)cc2[n-]1 | 81.2 |